# Calculated bond dissociation enthalpies (gas phase, 298.15 K, machine-learned potential, ±0.5 kcal/mol)

## CB(C)COC(C)=O

| bond | radicals formed | bond dissociation enthalpy (kcal/mol) |
| --- | --- | --- |
| C-O | [CH2]B(C)C + CC([O])=O | 81.1 |
| C-H | CB(C)[CH]OC(C)=O + [H] | 86.6 |
| C-C | CB(C)CO[C]=O + [CH3] | 93.3 |
| C-O | CB(C)C[O] + C[C]=O | 95.6 |
| C-H | [CH2]B(C)COC(C)=O + [H] | 96.2 |
| C-H | [CH2]C(=O)OCB(C)C + [H] | 98.4 |
| C-B | C[B]C + [CH2]OC(C)=O | 100.6 |
| C-B | [CH3] + C[B]COC(C)=O | 104.8 |

## C=Cc1cccc(C(=O)CC(C)=O)c1

| bond | radicals formed | bond dissociation enthalpy (kcal/mol) |
| --- | --- | --- |
| C-C | [CH2]C(=O)c1cccc(C=C)c1 + C[C]=O | 78.0 |
| C-C | C=Cc1cccc([C]=O)c1 + [CH2]C(C)=O | 78.5 |
| C-C | C=Cc1cccc(C(=O)C[C]=O)c1 + [CH3] | 86.5 |
| C-H | C=Cc1cccc(C(=O)[CH]C(C)=O)c1 + [H] | 92.8 |
| C-H | [CH2]C(=O)CC(=O)c1cccc(C=C)c1 + [H] | 95.9 |
| C-C | C=Cc1c[c]ccc1 + CC(=O)C[C]=O | 99.5 |
| C-H | C=[C]c1cccc(C(=O)CC(C)=O)c1 + [H] | 104.0 |
| C-H | [CH]=Cc1cccc(C(=O)CC(C)=O)c1 + [H] | 111.6 |
| C-H | C=Cc1[c]c(C(=O)CC(C)=O)ccc1 + [H] | 112.1 |
| C-H | C=Cc1c[c]cc(C(=O)CC(C)=O)c1 + [H] | 112.8 |
| C-H | C=Cc1[c]ccc(C(=O)CC(C)=O)c1 + [H] | 113.0 |
| C-H | C=Cc1cc[c]c(C(=O)CC(C)=O)c1 + [H] | 113.6 |
| C-C | [CH]=C + CC(=O)CC(=O)c1c[c]ccc1 | 116.4 |

## Nc1ncccc1-c1ccccc1

| bond | radicals formed | bond dissociation enthalpy (kcal/mol) |
| --- | --- | --- |
| N-H | [NH]c1ncccc1-c1ccccc1 + [H] | 95.5 |
| C-N | [NH2] + [c]1ncccc1-c1ccccc1 | 104.4 |
| C-H | Nc1n[c]ccc1-c1ccccc1 + [H] | 107.6 |
| C-H | Nc1ncc[c]c1-c1ccccc1 + [H] | 112.3 |
| C-H | Nc1ncccc1-c1c[c]ccc1 + [H] | 112.5 |
| C-H | Nc1ncccc1-c1[c]cccc1 + [H] | 112.6 |
| C-H | Nc1ncccc1-c1cc[c]cc1 + [H] | 112.9 |
| C-H | Nc1nc[c]cc1-c1ccccc1 + [H] | 114.3 |
| C-C | Nc1[c]cccn1 + [c]1ccccc1 | 118.1 |

## FC(F)(F)c1ccnc(C2CC2)c1

| bond | radicals formed | bond dissociation enthalpy (kcal/mol) |
| --- | --- | --- |
| C-H | FC(F)(F)c1ccnc([C]2CC2)c1 + [H] | 101.2 |
| C-H | FC(F)(F)c1c[c]nc(C2CC2)c1 + [H] | 107.5 |
| C-C | F[C](F)F + [c]1ccnc(C2CC2)c1 | 108.6 |
| C-H | FC(F)(F)c1ccnc(C2[CH]C2)c1 + [H] | 110.2 |
| C-C | FC(F)(F)c1c[c]ncc1 + [CH]1CC1 | 112.0 |
| C-H | FC(F)(F)c1[c]c(C2CC2)ncc1 + [H] | 114.4 |
| C-H | FC(F)(F)c1[c]cnc(C2CC2)c1 + [H] | 115.4 |
| C-F | [F] + F[C](F)c1ccnc(C2CC2)c1 | 118.4 |

## ON=C(CC1CO1)C(F)(F)F

| bond | radicals formed | bond dissociation enthalpy (kcal/mol) |
| --- | --- | --- |
| N-O | [OH] + [N]=C(CC1CO1)C(F)(F)F | 64.9 |
| C-C | [CH2]C(=NO)C(F)(F)F + [CH]1CO1 | 83.2 |
| O-H | [O]N=C(CC1CO1)C(F)(F)F + [H] | 84.9 |
| C-H | ON=C([CH]C1CO1)C(F)(F)F + [H] | 87.6 |
| C-C | ON=[C]C(F)(F)F + [CH2]C1CO1 | 98.2 |
| C-C | ON=[C]CC1CO1 + F[C](F)F | 99.8 |
| C-H | ON=C(C[C]1CO1)C(F)(F)F + [H] | 103.6 |
| C-H | ON=C(CC1[CH]O1)C(F)(F)F + [H] | 104.5 |
| C-F | ON=C(CC1CO1)[C](F)F + [F] | 116.4 |

## C=CC=CC=CCCO

| bond | radicals formed | bond dissociation enthalpy (kcal/mol) |
| --- | --- | --- |
| C-C | [CH2]C=CC=CC=C + [CH2]O | 64.1 |
| C-H | C=CC=CC=C[CH]CO + [H] | 78.8 |
| C-O | [CH2]CC=CC=CC=C + [OH] | 94.6 |
| C-H | C=CC=CC=CC[CH]O + [H] | 95.1 |
| C-H | C=[C]C=CC=CCCO + [H] | 95.5 |
| C-H | C=CC=C[C]=CCCO + [H] | 96.4 |
| C-C | [CH]=CC=CC=C + [CH2]CO | 102.3 |
| C-H | C=CC=[C]C=CCCO + [H] | 103.6 |
| C-H | C=C[C]=CC=CCCO + [H] | 104.3 |
| O-H | C=CC=CC=CCC[O] + [H] | 105.2 |
| C-H | C=CC=CC=[C]CCO + [H] | 108.1 |
| C-H | [CH]=CC=CC=CCCO + [H] | 111.7 |
| C-C | [CH]=C + [CH]=CC=CCCO | 116.8 |
| C-C | [CH]=CC=C + [CH]=CCCO | 117.7 |

## O=C(O)CC=C=CCO

| bond | radicals formed | bond dissociation enthalpy (kcal/mol) |
| --- | --- | --- |
| C-C | [CH2]C(=O)O + [CH]=C=CCO | 76.0 |
| C-C | [CH]=C=CCC(=O)O + [CH2]O | 76.6 |
| C-H | O=C(O)CC=C=C[CH]O + [H] | 79.0 |
| C-C | O=[C]O + [CH2]C=C=CCO | 80.2 |
| C-O | [CH2]C=C=CCC(=O)O + [OH] | 82.2 |
| C-H | O=C(O)[CH]C=C=CCO + [H] | 82.7 |
| C-H | O=C(O)C[C]=C=CCO + [H] | 89.4 |
| C-H | O=C(O)CC=C=[C]CO + [H] | 91.5 |
| O-H | [O]CC=C=CCC(=O)O + [H] | 106.4 |
| O-H | [O]C(=O)CC=C=CCO + [H] | 109.6 |
| C-O | O=[C]CC=C=CCO + [OH] | 109.6 |